**Conformers (computed, isolated molecules, atoms numbered as in the SMILES, hydrogens last, from a machine-learned potential, ±0.4 kJ/mol)**

O=C(O)CC[C@@H](Cl)C(F)F:

| conformer | shape | relative energy (kJ/mol) |
| --- | --- | --- |
| 1 | O1-C2-O3-H11 0°; O1-C2-C4-C5 2°; C2-C4-C5-C6 67°; C4-C5-C6-Cl7 60°; C5-C6-C8-F9 174° | 0.0 |
| 2 | O1-C2-O3-H11 0°; O1-C2-C4-C5 -4°; C2-C4-C5-C6 -62°; C4-C5-C6-Cl7 -178°; C5-C6-C8-F9 75° | 1.7 |
| 3 | O1-C2-O3-H11 0°; O1-C2-C4-C5 5°; C2-C4-C5-C6 179°; C4-C5-C6-Cl7 63°; C5-C6-C8-F9 57° | 2.8 |
| 4 | O1-C2-O3-H11 1°; O1-C2-C4-C5 -10°; C2-C4-C5-C6 -84°; C4-C5-C6-Cl7 -66°; C5-C6-C8-F9 -71° | 4.6 |
| 5 | O1-C2-O3-H11 0°; O1-C2-C4-C5 0°; C2-C4-C5-C6 177°; C4-C5-C6-Cl7 -64°; C5-C6-C8-F9 168° | 5.2 |

17
O=C(O)CC[C@@H](Cl)C(F)F conformer 1, 0.0 kJ/mol
O -2.031 0.702 -0.746
C -1.295 0.288 -1.604
O -1.727 -0.058 -2.831
C 0.190 0.097 -1.471
C 0.711 0.438 -0.086
C 0.227 -0.499 1.007
Cl 0.733 -2.181 0.672
C 0.806 -0.122 2.354
F 0.266 -0.879 3.333
F 0.485 1.169 2.624
H -2.680 0.100 -2.840
H 0.665 0.731 -2.220
H 0.426 -0.931 -1.747
H 1.802 0.426 -0.104
H 0.390 1.443 0.188
H -0.858 -0.498 1.079
H 1.890 -0.226 2.392

17
O=C(O)CC[C@@H](Cl)C(F)F conformer 2, 1.7 kJ/mol
O -0.236 1.615 -1.586
C -1.035 0.737 -1.382
O -1.857 0.267 -2.337
C -1.264 0.045 -0.068
C -0.295 0.484 1.022
C 1.171 0.199 0.731
Cl 2.155 0.729 2.126
C 1.496 -1.261 0.484
F 1.064 -1.607 -0.762
F 0.846 -2.060 1.364
H -1.653 0.762 -3.141
H -2.285 0.275 0.240
H -1.235 -1.029 -0.242
H -0.563 -0.008 1.955
H -0.386 1.558 1.177
H 1.517 0.767 -0.127
H 2.561 -1.473 0.547

17
O=C(O)CC[C@@H](Cl)C(F)F conformer 3, 2.8 kJ/mol
O 1.585 1.425 1.932
C 1.045 1.946 0.993
O 1.090 3.274 0.768
C 0.257 1.236 -0.071
C 0.102 -0.242 0.236
C -0.703 -0.971 -0.821
Cl 0.133 -0.929 -2.399
C -0.918 -2.427 -0.463
F -1.535 -2.491 0.746
F -1.741 -3.017 -1.358
H 1.618 3.653 1.482
H -0.711 1.731 -0.162
H 0.770 1.391 -1.021
H -0.405 -0.367 1.193
H 1.084 -0.705 0.332
H -1.680 -0.514 -0.973
H 0.011 -2.994 -0.413

17
O=C(O)CC[C@@H](Cl)C(F)F conformer 4, 4.6 kJ/mol
O 0.695 -1.970 0.377
C 1.377 -0.982 0.479
O 2.698 -0.982 0.239
C 0.895 0.374 0.917
C -0.622 0.468 0.995
C -1.334 0.789 -0.313
Cl -0.926 2.433 -0.873
C -1.078 -0.204 -1.429
F 0.188 -0.095 -1.903
F -1.916 0.038 -2.465
H 2.930 -1.882 -0.023
H 1.318 1.128 0.255
H 1.330 0.551 1.902
H -0.899 1.246 1.703
H -1.021 -0.476 1.370
H -2.409 0.790 -0.143
H -1.225 -1.228 -1.088

CC(C)[C@@H]1CC[C@@H]2C[C@H](/N=N/[C@H]3CN3)[C@@H]2N1:

| conformer | shape | relative energy (kJ/mol) |
| --- | --- | --- |
| 1 | C1-C2-C4-C5 69°; C8-C9-N10-N11 128°; N10-N11-C12-C13 151° | 0.0 |
| 2 | C1-C2-C4-C5 -65°; C8-C9-N10-N11 127°; N10-N11-C12-C13 150° | 1.4 |
| 3 | C1-C2-C4-C5 57°; C8-C9-N10-N11 -139°; N10-N11-C12-C13 149° | 6.9 |
| 4 | C1-C2-C4-C5 57°; C8-C9-N10-N11 124°; N10-N11-C12-C13 146° | 9.9 |
| 5 | C1-C2-C4-C5 58°; C8-C9-N10-N11 119°; N10-N11-C12-C13 -61° | 10.8 |

NC(=O)c1c(B(O)O)ncc2nc(/N=N/c3cnncn3)ccc12:

| conformer | shape | relative energy (kJ/mol) |
| --- | --- | --- |
| 1 | H25-N1-C2-O3 8°; N1-C2-C4-C5 120°; C4-C5-B6-O7 -164°; C5-B6-O7-H27 -4°; C5-B6-O8-H28 7°; hydrogen bond O7-H···N9 2.14 Å; hydrogen bond O8-H···O3 1.85 Å | 0.0 |
| 2 | H25-N1-C2-O3 160°; N1-C2-C4-C5 67°; C4-C5-B6-O7 -6°; C5-B6-O7-H27 178°; C5-B6-O8-H28 1°; hydrogen bond O8-H···N9 2.10 Å | 2.8 |
| 3 | H25-N1-C2-O3 -17°; N1-C2-C4-C5 -68°; C4-C5-B6-O7 -174°; C5-B6-O7-H27 -1°; C5-B6-O8-H28 -177°; hydrogen bond O7-H···N9 2.11 Å | 5.9 |
| 4 | H25-N1-C2-O3 168°; N1-C2-C4-C5 119°; C4-C5-B6-O7 -165°; C5-B6-O7-H27 -4°; C5-B6-O8-H28 7°; hydrogen bond O7-H···N9 2.13 Å; hydrogen bond O8-H···O3 1.85 Å | 10.8 |
| 5 | H25-N1-C2-O3 157°; N1-C2-C4-C5 151°; C4-C5-B6-O7 -85°; C5-B6-O7-H27 7°; C5-B6-O8-H28 175° | 26.7 |

NC(=O)c1c(B(O)O)ncc2nc(/N=N\c3cnncn3)ccc12:

| conformer | shape | relative energy (kJ/mol) |
| --- | --- | --- |
| 1 | H25-N1-C2-O3 -160°; N1-C2-C4-C5 -67°; C4-C5-B6-O7 -174°; C5-B6-O7-H27 -1°; C5-B6-O8-H28 -178°; hydrogen bond O7-H···N9 2.11 Å | 0.0 |
| 2 | H25-N1-C2-O3 168°; N1-C2-C4-C5 120°; C4-C5-B6-O7 -164°; C5-B6-O7-H27 -5°; C5-B6-O8-H28 7°; hydrogen bond O7-H···N9 2.13 Å; hydrogen bond O8-H···O3 1.86 Å | 15.9 |
| 3 | H25-N1-C2-O3 17°; N1-C2-C4-C5 65°; C4-C5-B6-O7 -6°; C5-B6-O7-H27 178°; C5-B6-O8-H28 1°; hydrogen bond O8-H···N9 2.09 Å | 16.8 |
| 4 | H25-N1-C2-O3 -157°; N1-C2-C4-C5 -141°; C4-C5-B6-O7 70°; C5-B6-O7-H27 -179°; C5-B6-O8-H28 -177° | 45.9 |

C=C(C)[C@@H](CO)CCC#N:

| conformer | shape | relative energy (kJ/mol) |
| --- | --- | --- |
| 1 | C1-C2-C4-C5 104°; C2-C4-C5-O6 -61°; C4-C5-O6-H19 48°; C2-C4-C7-C8 60°; C4-C7-C8-C9 -179° | 0.0 |
| 2 | C1-C2-C4-C5 120°; C2-C4-C5-O6 -174°; C4-C5-O6-H19 177°; C2-C4-C7-C8 56°; C4-C7-C8-C9 58° | 3.6 |
| 3 | C1-C2-C4-C5 118°; C2-C4-C5-O6 73°; C4-C5-O6-H19 178°; C2-C4-C7-C8 57°; C4-C7-C8-C9 59° | 3.8 |
| 4 | C1-C2-C4-C5 102°; C2-C4-C5-O6 -61°; C4-C5-O6-H19 46°; C2-C4-C7-C8 166°; C4-C7-C8-C9 -177° | 5.5 |
| 5 | C1-C2-C4-C5 122°; C2-C4-C5-O6 80°; C4-C5-O6-H19 -177°; C2-C4-C7-C8 179°; C4-C7-C8-C9 -55° | 6.3 |

C1C[C@@H]2[C@@H]3CCOC[C@@H]3O[C@@H]2N1:

| conformer | shape | relative energy (kJ/mol) |
| --- | --- | --- |
| 1 | C3 on C4 equatorial; O10 on C9 axial | 0.0 |
| 2 | C3 on C4 axial; O10 on C9 equatorial | 2.4 |
| 3 | differs in other angles | 11.6 |
| 4 | differs in other angles | 17.6 |
| 5 | differs in other angles | 20.9 |